## Torsional profiles, calculated (isolated molecules, the rest relaxed at each angle, atoms numbered as in the SMILES, hydrogens last, ±0.004 eV)

### Cc1ccc(-c2ccon2)cc1

| C4-C5-C6-C7 angle (degrees) | torsional energy (eV) |
| --- | --- |
| 0 | 0.000 |
| 15 | 0.000 |
| 30 | 0.010 |
| 45 | 0.037 |
| 60 | 0.080 |
| 75 | 0.123 |
| 90 | 0.142 |
| 105 | 0.121 |
| 120 | 0.079 |
| 135 | 0.037 |
| 150 | 0.010 |
| 165 | 0.001 |
| 180 | 0.000 |
| 195 | 0.001 |
| 210 | 0.010 |
| 225 | 0.037 |
| 240 | 0.079 |
| 255 | 0.121 |
| 270 | 0.142 |
| 285 | 0.123 |
| 300 | 0.080 |
| 315 | 0.037 |
| 330 | 0.010 |
| 345 | 0.000 |

### FCc1ccon1

| F1-C2-C3-C4 angle (degrees) | torsional energy (eV) |
| --- | --- |
| 0 | 0.028 |
| 15 | 0.022 |
| 30 | 0.011 |
| 45 | 0.001 |
| 60 | 0.000 |
| 75 | 0.013 |
| 90 | 0.040 |
| 105 | 0.072 |
| 120 | 0.102 |
| 135 | 0.122 |
| 150 | 0.128 |
| 165 | 0.127 |
| 180 | 0.125 |
| 195 | 0.127 |
| 210 | 0.128 |
| 225 | 0.122 |
| 240 | 0.102 |
| 255 | 0.072 |
| 270 | 0.040 |
| 285 | 0.013 |
| 300 | 0.000 |
| 315 | 0.001 |
| 330 | 0.011 |
| 345 | 0.022 |